Computed heats of reaction (gas phase, 298.15 K, machine-learned potential, ±0.5 kcal/mol)

reaction	ΔH (kcal/mol)	ΔG (kcal/mol)
C#CCOc1ccccc1 + C -> C#C + CCOc1ccccc1	2.4	2.2
C#CCOc1ccccc1 + O[N+](=O)[O-] -> C#CCOc1ccc([N+](=O)[O-])cc1 + O	-31.5	-30.1
C#CCP(C)C + [H][H] -> C=CCP(C)C	-39.3	-30.7
C#CCP(C)C + C -> C#C + CCP(C)C	8.9	8.7
C#CCS(C)(=O)=O + ClCl -> C#CCS(=O)(=O)CCl + Cl	-23.0	-22.3
C#CCS(C)(=O)=O + C -> C#C + CCS(C)(=O)=O	3.7	3.7